## Computed geometry and vibrations (gas phase, Å, at the energy minimum)

### NNc1ncnc(N(CCCO)C(=O)Nc2nn[nH]n2)c1Br, C9H13BrN10O2

35
C9H13BrN10O2
N -1.503 3.083 4.546
N -1.453 2.071 3.578
C -0.754 2.209 2.426
N -0.269 3.420 2.135
C 0.369 3.531 0.972
N 0.624 2.577 0.092
C 0.171 1.351 0.399
N 0.442 0.330 -0.528
C 0.321 0.673 -1.948
C -1.123 0.621 -2.432
C -1.770 -0.734 -2.254
O -0.947 -1.699 -2.919
C 1.132 -0.788 -0.063
O 1.611 -0.855 1.044
N 1.190 -1.810 -0.995
C 1.736 -3.041 -0.709
N 1.188 -4.165 -1.234
N 1.947 -5.154 -0.832
N 2.887 -4.601 -0.102
N 2.821 -3.279 0.011
C -0.574 1.127 1.542
Br -1.387 -0.523 1.923
H -0.577 3.487 4.630
H -2.093 3.823 4.186
H -1.645 1.145 3.915
H 0.733 4.520 0.725
H 0.946 -0.006 -2.519
H 0.720 1.676 -2.079
H -1.716 1.360 -1.889
H -1.141 0.898 -3.487
H -2.772 -0.732 -2.686
H -1.850 -0.978 -1.191
H -1.364 -2.562 -2.864
H 0.495 -1.833 -1.738
H 3.604 -5.144 0.347

Harmonic vibrations (cm^-1): 20, 26, 32, 37, 52, 76, 96, 106, 119, 126, 157, 161, 179, 189, 200, 228, 248, 268, 301, 323, 346, 371, 386, 396, 418, 430, 481, 518, 528, 536, 574, 603, 657, 709, 719, 734, 745, 763, 773, 791, 804, 827, 878, 892, 926, 965, 993, 1005, 1028, 1042, 1051, 1060, 1075, 1110, 1116, 1161, 1185, 1196, 1207, 1245, 1255, 1259, 1267, 1280, 1300, 1327, 1337, 1355, 1364, 1386, 1401, 1410, 1429, 1456, 1471, 1478, 1485, 1520, 1530, 1538, 1580, 1600, 1622, 1638, 1710, 1782, 3026, 3043, 3077, 3091, 3099, 3152, 3188, 3405, 3473, 3548, 3647, 3667, 3837
Zero-point energy: 695.1 kJ/mol
Entropy at 298.15 K (vibrations below 60 cm^-1 counted as 60): 634.0 J/(mol K)
Rotational constants (GHz): 0.390, 0.152, 0.137

### NNc1ncnnc1OC(F)(F)F, C4H4F3N5O

17
C4H4F3N5O
N 0.888 -1.372 2.570
N 0.088 -0.765 1.595
C 0.566 -0.408 0.389
N 1.795 -0.711 0.029
C 2.140 -0.312 -1.213
N 1.408 0.335 -2.090
N 0.141 0.653 -1.712
C -0.254 0.300 -0.538
O -1.516 0.584 -0.077
C -2.387 1.285 -0.870
F -1.933 2.488 -1.167
F -3.495 1.414 -0.162
F -2.672 0.642 -1.987
H 1.126 -2.301 2.242
H 1.763 -0.862 2.620
H -0.802 -0.419 1.901
H 3.144 -0.550 -1.532

Harmonic vibrations (cm^-1): 33, 70, 78, 117, 149, 173, 193, 298, 304, 350, 412, 449, 481, 509, 550, 614, 633, 639, 672, 744, 800, 824, 900, 953, 976, 1003, 1078, 1178, 1226, 1248, 1274, 1282, 1296, 1345, 1366, 1435, 1447, 1550, 1604, 1636, 1709, 3211, 3473, 3546, 3671
Zero-point energy: 284.1 kJ/mol
Entropy at 298.15 K (vibrations below 60 cm^-1 counted as 60): 446.0 J/(mol K)
Rotational constants (GHz): 1.334, 0.579, 0.435

### NNc1ncoc1C(=O)CN1COCc2ccncc21, C12H13N5O3

33
C12H13N5O3
N -1.903 3.953 -1.080
N -1.467 3.212 0.033
C -0.285 2.557 0.015
N 0.725 2.861 -0.874
C 1.678 2.041 -0.549
O 1.420 1.212 0.460
C 0.124 1.533 0.839
C -0.620 0.795 1.812
O -1.741 1.183 2.135
C -0.053 -0.505 2.363
N -0.245 -1.631 1.441
C -1.605 -1.819 0.999
O -1.926 -1.039 -0.140
C -1.213 -1.521 -1.262
C 0.244 -1.723 -0.946
C 1.201 -1.871 -1.947
C 2.534 -2.006 -1.599
N 2.963 -2.013 -0.328
C 2.047 -1.892 0.623
C 0.678 -1.740 0.377
H -1.621 3.475 -1.928
H -1.417 4.840 -1.071
H -2.191 2.782 0.588
H 2.650 1.965 -1.005
H -0.581 -0.720 3.290
H 1.010 -0.405 2.573
H -1.745 -2.878 0.760
H -2.285 -1.514 1.788
H -1.329 -0.775 -2.047
H -1.655 -2.460 -1.617
H 0.911 -1.862 -2.990
H 3.295 -2.117 -2.360
H 2.406 -1.915 1.646

Harmonic vibrations (cm^-1): 21, 29, 44, 72, 101, 119, 142, 153, 167, 190, 209, 239, 260, 302, 334, 357, 389, 410, 438, 452, 461, 547, 557, 568, 582, 616, 620, 625, 695, 731, 750, 758, 787, 809, 833, 856, 882, 940, 942, 952, 954, 967, 979, 993, 1030, 1050, 1071, 1103, 1118, 1143, 1165, 1199, 1202, 1227, 1241, 1246, 1276, 1284, 1308, 1314, 1327, 1340, 1354, 1357, 1377, 1390, 1426, 1449, 1458, 1480, 1494, 1507, 1508, 1527, 1538, 1612, 1641, 1646, 1697, 1702, 2988, 3021, 3077, 3100, 3138, 3150, 3162, 3171, 3189, 3278, 3476, 3560, 3586
Zero-point energy: 679.1 kJ/mol
Entropy at 298.15 K (vibrations below 60 cm^-1 counted as 60): 547.4 J/(mol K)
Rotational constants (GHz): 0.540, 0.314, 0.270

### NNc1ncon1, C2H4N4O

11
C2H4N4O
N 1.371 1.623 0.687
N 1.224 0.236 0.486
C 0.050 -0.224 -0.033
N -0.272 -1.564 0.009
C -1.401 -1.565 -0.616
O -1.816 -0.378 -1.037
N -0.825 0.546 -0.631
H 0.467 2.022 0.920
H 1.647 2.029 -0.197
H 1.586 -0.318 1.242
H -2.032 -2.410 -0.830

Harmonic vibrations (cm^-1): 144, 212, 247, 357, 500, 571, 604, 764, 779, 919, 920, 965, 973, 1050, 1167, 1208, 1310, 1348, 1370, 1504, 1575, 1644, 1706, 3273, 3464, 3559, 3627
Zero-point energy: 213.9 kJ/mol
Entropy at 298.15 K (vibrations below 60 cm^-1 counted as 60): 322.1 J/(mol K)
Rotational constants (GHz): 8.091, 2.136, 1.711

### NNc1ncsc1CC(=O)[C@]12NCC[C@H]1C[C@H]1SCS[C@@H]1N2, C13H19N5OS3

41
C13H19N5OS3
N -4.653 -2.162 1.480
N -3.241 -2.179 1.578
C -2.510 -2.631 0.489
N -3.145 -3.269 -0.542
C -2.273 -3.657 -1.434
S -0.645 -3.271 -1.089
C -1.139 -2.534 0.383
C -0.200 -1.934 1.387
C -0.362 -0.424 1.370
O -1.306 0.107 1.916
C 0.734 0.386 0.656
N 1.920 0.211 1.506
C 2.285 1.482 2.137
C 0.995 2.299 2.056
C 0.420 1.897 0.698
C 1.093 2.699 -0.428
C 1.009 1.965 -1.751
S 1.882 2.776 -3.098
C 1.719 1.335 -4.178
S 1.813 -0.196 -3.188
C 1.670 0.609 -1.567
N 0.937 -0.239 -0.650
H -4.914 -2.008 0.511
H -4.979 -3.092 1.707
H -2.890 -1.316 1.966
H -2.544 -4.176 -2.339
H -0.471 -2.282 2.386
H 0.829 -2.212 1.178
H 2.666 -0.249 1.006
H 2.605 1.324 3.166
H 3.098 1.985 1.605
H 0.313 2.003 2.851
H 1.178 3.370 2.135
H -0.658 2.040 0.658
H 2.149 2.865 -0.198
H 0.621 3.680 -0.488
H -0.034 1.809 -2.043
H 2.538 1.351 -4.891
H 0.770 1.362 -4.707
H 2.672 0.770 -1.164
H 0.047 -0.490 -1.071

Harmonic vibrations (cm^-1): 17, 30, 44, 60, 74, 101, 108, 116, 132, 143, 174, 192, 208, 232, 243, 252, 272, 295, 310, 333, 338, 393, 414, 417, 443, 452, 499, 510, 526, 535, 550, 602, 641, 655, 698, 705, 713, 716, 734, 757, 784, 796, 806, 829, 843, 849, 875, 876, 890, 906, 928, 935, 964, 978, 1001, 1014, 1042, 1054, 1088, 1103, 1114, 1123, 1139, 1154, 1160, 1185, 1190, 1205, 1211, 1224, 1233, 1240, 1242, 1263, 1271, 1294, 1303, 1317, 1332, 1345, 1351, 1358, 1369, 1377, 1381, 1409, 1427, 1443, 1465, 1475, 1492, 1496, 1497, 1502, 1541, 1602, 1706, 1755, 3009, 3020, 3035, 3047, 3050, 3068, 3075, 3083, 3089, 3100, 3122, 3141, 3144, 3231, 3468, 3482, 3552, 3563, 3576
Zero-point energy: 868.7 kJ/mol
Entropy at 298.15 K (vibrations below 60 cm^-1 counted as 60): 623.3 J/(mol K)
Rotational constants (GHz): 0.336, 0.162, 0.128

### NNc1nnc(C(F)(F)F)cc1S, C5H5F3N4S

18
C5H5F3N4S
N 2.379 -0.928 2.205
N 1.969 0.140 1.378
C 0.838 0.009 0.611
N 0.308 -1.209 0.504
N -0.779 -1.400 -0.237
C -1.328 -0.374 -0.859
C -2.561 -0.714 -1.657
F -3.056 0.381 -2.250
F -3.522 -1.220 -0.887
F -2.301 -1.602 -2.614
C -0.823 0.930 -0.811
C 0.302 1.139 -0.056
S 0.995 2.746 0.117
H 1.563 -1.496 2.411
H 2.986 -1.518 1.649
H 2.052 1.032 1.841
H -1.293 1.732 -1.359
H 2.272 2.352 0.015

Harmonic vibrations (cm^-1): 15, 74, 132, 143, 149, 185, 187, 260, 280, 288, 296, 398, 429, 432, 442, 539, 555, 597, 603, 672, 684, 742, 789, 820, 897, 924, 955, 998, 1103, 1108, 1179, 1208, 1214, 1234, 1298, 1338, 1371, 1385, 1472, 1503, 1586, 1617, 1711, 2679, 3222, 3468, 3550, 3574
Zero-point energy: 300.9 kJ/mol
Entropy at 298.15 K (vibrations below 60 cm^-1 counted as 60): 456.7 J/(mol K)
Rotational constants (GHz): 1.208, 0.422, 0.332